# Conformers (calculated, gas phase, atoms numbered as in the SMILES, hydrogens last, machine-learned potential, ±0.1 kcal/mol)

## O=C[C@H]1CCC[C@H](Cl)N1

conformer: shape | ΔE (kcal/mol)
1: O1-C2-C3-C4 -134°; C2 on C3 equatorial; Cl8 on C7 axial | 0.00
2: O1-C2-C3-C4 -132°; C2 on C3 axial; Cl8 on C7 equatorial | 5.34
3: O1-C2-C3-C4 -130° | 5.59
4: O1-C2-C3-C4 17°; C2 on C3 axial; Cl8 on C7 equatorial | 6.47
5: O1-C2-C3-C4 17°; C2 on C3 axial; Cl8 on C7 equatorial | 6.65

## O=C[C@H]1CCC[C@@H](Cl)N1

1: O1-C2-C3-C4 23°; C2 on C3 axial; Cl8 on C7 axial | 0.00
2: O1-C2-C3-C4 170°; C2 on C3 axial; Cl8 on C7 axial | 1.62
3: O1-C2-C3-C4 -138°; C2 on C3 equatorial; Cl8 on C7 equatorial | 3.15
4: O1-C2-C3-C4 13°; C2 on C3 equatorial; Cl8 on C7 equatorial | 4.26
5: O1-C2-C3-C4 106° | 7.47